Calculated heats of reaction (isolated molecules, 298.15 K, from a machine-learned potential, ±0.02 eV)

reaction	type	heat of reaction (eV)	ΔG (eV)
CCC1NC1C(N)=O + ClCl ⇌ NC(=O)C1NC1CCCl + Cl	chlorination of a saturated carbon	-1.265	-1.210
CCC1NC1C(N)=O + O ⇌ CCC1NC1C(=O)O + N	hydrolysis of the C(=O)-N bond	0.072	0.104
CCC1NC1N(C)C + C ⇌ CC + CC1NC1N(C)C	exchange of groups with methane	0.127	0.094
CCC1NC1N(C)C + ClCl ⇌ CCC1NC1N(C)CCl + Cl	chlorination of a saturated carbon	-1.480	-1.461
COC1NC1Br + N ⇌ COC1NC1N + Br	exchange of bromine for amino	-0.026	0.008
COC1NC1Br + Cl ⇌ COC1NC1Cl + Br	exchange of bromine for chlorine	0.058	0.059
COC1NC1CF + C ⇌ CF + COC1NC1C	exchange of groups with methane	0.208	0.153
COC1NC1CF + ClCl ⇌ COC1(Cl)NC1CF + Cl	chlorination of a saturated carbon	-1.363	-1.342